Computed geometry (isolated molecules, Å, at the energy minimum)

34
C12H19N2P
H 1.8146 -2.1237 -2.3597
C -1.2404 0.1901 -0.3762
C 1.8856 -0.8910 0.8792
C -0.0779 -0.7042 -0.6635
H -0.4393 3.0327 2.6354
H 0.7079 -0.1546 -1.1816
H 0.4662 1.7878 3.5093
H -0.0366 -0.7973 -3.5434
H 0.3237 -0.5241 2.8870
H -1.7708 -0.8434 -3.1625
N 3.0350 -0.7765 0.9528
H 0.4863 2.7510 -0.3654
H 1.9916 1.4837 1.6729
H 1.6056 -3.2519 -1.0096
H -1.8489 1.0978 2.3231
H -1.2876 2.1119 -1.5643
H 1.6521 3.1921 1.4599
N 0.5521 1.9097 0.1862
H 0.2860 -2.1527 0.9326
C -0.7910 1.3859 0.4292
C 1.1973 2.2035 1.4814
H -1.0162 -2.2108 -3.9837
C -0.8616 -1.4395 -3.2303
H -1.1833 -1.0588 2.1922
P -0.5259 -2.2267 -1.6071
C 1.1588 -2.8843 -1.9334
C 0.4370 -1.0778 0.7928
C -0.3200 -0.4196 2.0122
H -2.7827 1.7420 -0.5932
C -0.8441 1.0578 1.9050
H 1.0884 -3.7238 -2.6245
H -2.0282 -0.3442 0.1476
C 0.0906 2.0846 2.5310
C -1.7242 1.5743 -0.7320
SMILES: CP(C)[C@@H]1[C@@H](C#N)C[C@H]2CCN[C@]23C[C@@H]13

34
C12H19N2P
H -2.2227 1.3308 2.0177
H -3.3396 0.0864 1.4128
H 0.0149 1.8074 -2.8646
C -2.5608 0.3056 2.1462
C -0.8937 -0.8273 0.1727
H -2.5625 -2.4144 3.2180
C -0.8587 0.6304 -0.2945
C -2.1362 -2.4141 2.2144
H 3.3905 0.9742 -2.2081
C 0.0837 1.5878 0.4159
H -2.9889 0.2101 3.1438
P -1.1531 -0.8717 2.0292
H 2.0130 3.4263 -1.5832
H -1.7641 -1.3070 -0.2840
H 1.2973 -0.2100 -2.2737
C 1.7938 2.5126 -2.1322
H 3.0575 1.5987 -0.5921
H 0.1773 -1.9277 -1.3276
H 2.0268 2.6900 -3.1801
N 0.3445 2.2014 -1.9903
H -1.5089 -3.2950 2.1139
H 0.6811 1.1956 1.2262
C 0.3563 -1.6316 -0.2897
C 2.6010 1.3154 -1.5407
H 1.8989 -0.4566 0.7052
H 2.4941 -1.5174 -0.5624
C 1.6824 -0.8423 -0.2917
C 0.3471 1.1570 -0.9945
H -2.9522 -2.4615 1.4904
H -0.2538 2.6070 0.5299
H -1.8170 1.0443 -0.5753
C 0.5296 -2.8854 0.4496
C 1.5177 0.2650 -1.3081
N 0.7044 -3.8842 1.0068
SMILES: CP(C)[C@@H]1[C@H](C#N)C[C@@H]2CCN[C@]23C[C@H]13